Reaction thermochemistry, calculated (gas phase, 298.15 K, ±3 kJ/mol)

reaction                                                                                  heat of reaction (kJ/mol)
Cc1ccc(C=O)s1 + methane, C -> formaldehyde, C=O + Cc1ccc(C)s1                             57
Cc1ccc(CN)s1 + nitric acid, O[N+](=O)[O-] -> Cc1cc([N+](=O)[O-])c(CN)s1 + water, O        -128
Cc1ccc(N(C)C)s1 + nitric acid, O[N+](=O)[O-] -> Cc1cc([N+](=O)[O-])c(N(C)C)s1 + water, O  -119